Computed bond lengths and angles (isolated molecules, atoms numbered as in the SMILES, hydrogens last)

C[C@H](CCl)[C@H]1CC[C@]2(S(C)(=O)=O)CC[C@H](NN)[C@H]2C1

bond,length (Å)
C1-C2,1.525
C2-C3,1.521
C3-Cl4,1.795
C2-C5,1.536
C5-C6,1.537
C6-C7,1.533
C7-C8,1.528
C8-S9,1.816
S9-C10,1.773
S9=O11,1.439
S9=O12,1.437
C8-C13,1.542
C13-C14,1.546
C14-C15,1.542
C15-N16,1.459
N16-N17,1.429
C15-C18,1.529
C18-C19,1.515
C19-C5,1.538
C18-C8,1.534

angle,value (degrees)
C1-C2-C3,110.3
C1-C2-C5,112.6
C3-C2-C5,113.4
C2-C3-Cl4,112.6
C2-C5-C6,111.0
C2-C5-C19,110.9
C6-C5-C19,112.4
C5-C6-C7,114.3
C6-C7-C8,112.9
C7-C8-S9,110.9
C7-C8-C13,117.1
C7-C8-C18,107.6
S9-C8-C13,107.5
S9-C8-C18,112.6

C[C@H](CCl)[C@@H]1CC[C@@]2(S(C)(=O)=O)CC[C@H](NN)[C@@H]2C1

bond,length (Å)
C1-C2,1.529
C2-C3,1.521
C3-Cl4,1.791
C2-C5,1.536
C5-C6,1.534
C6-C7,1.533
C7-C8,1.533
C8-S9,1.817
S9-C10,1.772
S9=O11,1.439
S9=O12,1.441
C8-C13,1.538
C13-C14,1.544
C14-C15,1.550
C15-N16,1.453
N16-N17,1.429
C15-C18,1.542
C18-C19,1.519
C19-C5,1.536
C18-C8,1.543

angle,value (degrees)
C1-C2-C3,107.2
C1-C2-C5,113.9
C3-C2-C5,113.2
C2-C3-Cl4,113.2
C2-C5-C6,113.2
C2-C5-C19,111.2
C6-C5-C19,112.7
C5-C6-C7,112.5
C6-C7-C8,112.9
C7-C8-S9,109.9
C7-C8-C13,116.4
C7-C8-C18,107.6
S9-C8-C13,108.0
S9-C8-C18,114.0

C[C@@H]1CC[C@H](CC(=O)O)CC1

bond,length (Å)
C1-C2,1.521
C2-C3,1.526
C3-C4,1.526
C4-C5,1.532
C5-C6,1.525
C6-C7,1.504
C7=O8,1.203
C7-O9,1.352
C5-C10,1.530
C10-C11,1.526
C11-C2,1.527

angle,value (degrees)
C1-C2-C3,111.3
C1-C2-C11,111.4
C3-C2-C11,110.0
C2-C3-C4,112.1
C3-C4-C5,112.6
C4-C5-C6,112.1
C4-C5-C10,109.8
C6-C5-C10,111.2
C5-C6-C7,113.1
C6-C7-O8,126.3
C6-C7-O9,111.5
O8-C7-O9,122.2
C5-C10-C11,112.6
C10-C11-C2,111.6